**Reaction energies, computed (gas phase, 298.15 K, machine-learned potential, ±0.6 kcal/mol)**

| reaction | type | ΔH (kcal/mol) |
| --- | --- | --- |
| C=CCN(C)C=CCl + Br → C=CCN(C)CC(Cl)Br | addition of hydrogen bromide to the C=C bond | -9.3 |
| C=CCN(C)C=CCl + [H][H] → CCCN(C)C=CCl | hydrogenation of the C=C bond | -30.5 |
| C=CCN(C)C=CCl + BrBr → CN(C=CCl)CC(Br)CBr | addition of bromine to the C=C bond | -28.6 |
| C=CCN(C)C=CCl + ClCl → C=CCN(C=CCl)CCl + Cl | chlorination of a saturated carbon | -31.6 |
| C=CN(C)CB(O)O + BrBr → CN(CB(O)O)C(Br)CBr | addition of bromine to the C=C bond | -30.3 |
| C=CN(C)CB(O)O + Cl → CN(CCCl)CB(O)O | addition of hydrogen chloride to the C=C bond | -9.0 |
| C=CN(C)CB(O)O + C=CC=C → CN(CB(O)O)C1CC=CCC1 | Diels-Alder reaction with 1,3-butadiene | -34.1 |
| C=CN(C)CB(O)O + Cl → CC(Cl)N(C)CB(O)O | addition of hydrogen chloride to the C=C bond | -16.7 |
| C=CN(C)CC(=C)C + BrBr → C=CN(C)CC(C)(Br)CBr | addition of bromine to the C=C bond | -28.9 |
| C=CN(C)CC(=C)C + ClCl → C=CN(C)CC(=C)CCl + Cl | chlorination of a saturated carbon | -27.2 |
| C=CN(C)CC(=C)C + C=CC=C → C=C(C)CN(C)C1CC=CCC1 | Diels-Alder reaction with 1,3-butadiene | -33.2 |
| C=CN(C)CC(=C)C + [H][H] → C=CN(C)CC(C)C | hydrogenation of the C=C bond | -28.2 |